Computed reaction energies (isolated molecules, 298.15 K, from a machine-learned potential, ±0.6 kcal/mol)

reaction	type	heat of reaction (kcal/mol)	Gibbs energy of reaction (kcal/mol)
CN1CC2SCC3CCNCC32C1 + ClCl -> CN1CC2(Cl)SCC3CCNCC32C1 + Cl	chlorination of a saturated carbon	-27.2	-26.2
CN1CC2SCC3CCNCC32C1 + OO -> CN1CC2S(=O)CC3CCNCC32C1 + O	oxidation of the sulfur atom with hydrogen peroxide	-52.5	-50.9
CCC(CC1CC1)=NC + [H][H] -> CCC(CC(C)C)=NC	opening of the three-membered ring with hydrogen	-37.6	-28.9
CCC(CC1CC1)=NC + C -> CC1CC1 + CCC(C)=NC	exchange of groups with methane	1.7	-0.6
C[Si](C)(C)C(O)CCN + ClCl -> C[Si](C)(C)C(O)CC(N)Cl + Cl	chlorination of a saturated carbon	-33.7	-33.6
C[Si](C)(C)C(O)CCN + C -> CC(O)[Si](C)(C)C + CCN	exchange of groups with methane	5.9	3.1